**Enthalpies of isomers of C14H29NOS (computed, gas phase, 298.15 K, ±0.3 kcal/mol)**

| isomer | ΔH relative to the lowest isomer listed (kcal/mol) |
| --- | --- |
| CCOCC(C)(C)[C@@H]1CNCS[C@H]1C(C)(C)C | 0.0 |
| CCOCC(C)(C)[C@@H]1CNCS[C@@H]1C(C)(C)C | 8.4 |